**Calculated conformers (isolated molecules, atoms numbered as in the SMILES, hydrogens last, ±0.1 kcal/mol)**

**C=C[C@@H]1CC[C@@H](C#CC)C1=O**

| conformer | shape | relative energy (kcal/mol) |
| --- | --- | --- |
| 1 | C1-C2-C3-C4 -12° | 0.00 |
| 2 | C1-C2-C3-C4 -121° | 0.64 |
| 3 | C1-C2-C3-C4 -4° | 0.86 |
| 4 | C1-C2-C3-C4 124° | 1.42 |
| 5 | C1-C2-C3-C4 125° | 1.46 |

**C[C@@H](C[N+](=O)[O-])C(F)(F)F**

| conformer | shape | relative energy (kcal/mol) |
| --- | --- | --- |
| 1 | C1-C2-C3-N4 -62°; C2-C3-N4-O5 -55°; C1-C2-C7-F8 179° | 0.00 |
| 2 | C1-C2-C3-N4 -163°; C2-C3-N4-O5 -138°; C1-C2-C7-F8 -177° | 0.99 |
| 3 | C1-C2-C3-N4 60°; C2-C3-N4-O5 105°; C1-C2-C7-F8 179° | 2.43 |

**C=Cc1ccc([C@@](C)(O)c2noc(C)c2C)nc1**

| conformer | shape | relative energy (kcal/mol) |
| --- | --- | --- |
| 1 | C1-C2-C3-C4 -6°; C5-C6-C7-C8 67°; C6-C7-O9-H27 -9°; C6-C7-C10-N11 101°; hydrogen bond O9-H···N17 1.93 Å | 0.00 |
| 2 | C1-C2-C3-C4 1°; C5-C6-C7-C8 72°; C6-C7-O9-H27 -14°; C6-C7-C10-N11 105°; hydrogen bond O9-H···N17 1.95 Å | 0.01 |
| 3 | C1-C2-C3-C4 -164°; C5-C6-C7-C8 68°; C6-C7-O9-H27 -10°; C6-C7-C10-N11 103°; hydrogen bond O9-H···N17 1.93 Å | 0.51 |
| 4 | C1-C2-C3-C4 159°; C5-C6-C7-C8 69°; C6-C7-O9-H27 -12°; C6-C7-C10-N11 103°; hydrogen bond O9-H···N17 1.94 Å | 0.52 |
| 5 | C1-C2-C3-C4 165°; C5-C6-C7-C8 71°; C6-C7-O9-H27 -14°; C6-C7-C10-N11 104°; hydrogen bond O9-H···N17 1.94 Å | 0.53 |

**COC(=O)[C@@H](c1csc(C(=O)O)c1)[N+](=O)[O-]**

| conformer | shape | relative energy (kcal/mol) |
| --- | --- | --- |
| 1 | C1-O2-C3-O4 -4°; O2-C3-C5-C6 -179°; C3-C5-C6-C7 -130°; S8-C9-C10-O11 1°; C9-C10-O12-H22 -180° | 0.00 |
| 2 | C1-O2-C3-O4 -4°; O2-C3-C5-C6 175°; C3-C5-C6-C7 42°; S8-C9-C10-O11 -179°; C9-C10-O12-H22 180° | 0.13 |
| 3 | C1-O2-C3-O4 2°; O2-C3-C5-C6 -83°; C3-C5-C6-C7 -121°; S8-C9-C10-O11 -1°; C9-C10-O12-H22 180° | 0.26 |
| 4 | C1-O2-C3-O4 1°; O2-C3-C5-C6 96°; C3-C5-C6-C7 48°; S8-C9-C10-O11 -179°; C9-C10-O12-H22 -180° | 0.30 |
| 5 | C1-O2-C3-O4 -4°; O2-C3-C5-C6 -178°; C3-C5-C6-C7 -131°; S8-C9-C10-O11 -180°; C9-C10-O12-H22 -180° | 0.35 |

**N[C@@](O)(CBr)Cc1ccccc1**

| conformer | shape | relative energy (kcal/mol) |
| --- | --- | --- |
| 1 | H13-N1-C2-O3 55°; N1-C2-O3-H15 65°; N1-C2-C4-Br5 -66°; N1-C2-C6-C7 55°; C2-C6-C7-C8 -99° | 0.00 |
| 2 | H13-N1-C2-O3 54°; N1-C2-O3-H15 70°; N1-C2-C4-Br5 -64°; N1-C2-C6-C7 -171°; C2-C6-C7-C8 106° | 0.54 |
| 3 | H13-N1-C2-O3 69°; N1-C2-O3-H15 166°; N1-C2-C4-Br5 -175°; N1-C2-C6-C7 55°; C2-C6-C7-C8 82° | 1.11 |
| 4 | H13-N1-C2-O3 62°; N1-C2-O3-H15 171°; N1-C2-C4-Br5 -174°; N1-C2-C6-C7 -68°; C2-C6-C7-C8 78° | 1.31 |
| 5 | H13-N1-C2-O3 -69°; N1-C2-O3-H15 -38°; N1-C2-C4-Br5 60°; N1-C2-C6-C7 -180°; C2-C6-C7-C8 102° | 1.84 |

**CN(C(F)F)[C@@H](CCc1cnccc1CO)c1ncccc1Cl**

| conformer | shape | relative energy (kcal/mol) |
| --- | --- | --- |
| 1 | C1-N2-C3-F4 164°; C1-N2-C6-C7 -64°; N2-C6-C7-C8 -70°; C6-C7-C8-C9 64°; C7-C8-C9-C10 59° | 0.00 |
| 2 | C1-N2-C3-F4 163°; C1-N2-C6-C7 -68°; N2-C6-C7-C8 -55°; C6-C7-C8-C9 86°; C7-C8-C9-C10 -104° | 0.80 |
| 3 | C1-N2-C3-F4 -78°; C1-N2-C6-C7 -68°; N2-C6-C7-C8 -55°; C6-C7-C8-C9 -176°; C7-C8-C9-C10 91° | 0.80 |
| 4 | C1-N2-C3-F4 -62°; C1-N2-C6-C7 169°; N2-C6-C7-C8 169°; C6-C7-C8-C9 49°; C7-C8-C9-C10 46° | 1.19 |
| 5 | C1-N2-C3-F4 -54°; C1-N2-C6-C7 99°; N2-C6-C7-C8 -60°; C6-C7-C8-C9 -60°; C7-C8-C9-C10 -25° | 1.60 |